## Conformers (calculated, isolated molecules, atoms numbered as in the SMILES, hydrogens last, machine-learned potential, ±0.1 kcal/mol)

### CC(C)[C@@H]1[C@@H](C(F)(F)F)[C@@H](/C=N\O)CN1C

conformer  shape                                                                           ΔE (kcal/mol)
1          C1-C2-C4-C5 56°; C4-C5-C6-F7 -54°; C5-C10-C11-N12 -81°; C11-N12-O13-H28 -180°   0.00
2          C1-C2-C4-C5 58°; C4-C5-C6-F7 -58°; C5-C10-C11-N12 -82°; C11-N12-O13-H28 -179°   1.08
3          C1-C2-C4-C5 -69°; C4-C5-C6-F7 -57°; C5-C10-C11-N12 -80°; C11-N12-O13-H28 -179°  1.17

### CC(C)[C@@H]1[C@@H](C(F)(F)F)[C@H](/C=N/O)CN1C

conformer  shape                                                                            ΔE (kcal/mol)
1          C1-C2-C4-C5 -66°; C4-C5-C6-F7 62°; C5-C10-C11-N12 119°; C11-N12-O13-H28 -180°    0.00
2          C1-C2-C4-C5 -154°; C4-C5-C6-F7 -56°; C5-C10-C11-N12 121°; C11-N12-O13-H28 180°   1.45
3          C1-C2-C4-C5 -69°; C4-C5-C6-F7 -180°; C5-C10-C11-N12 116°; C11-N12-O13-H28 -179°  1.48